**Conformers, calculated (gas phase, atoms numbered as in the SMILES, hydrogens last, ±0.004 eV)**

C#C[C@@]1(S(N)(=O)=O)C[C@@H](F)[C@H](NN)[C@](OC)(C(C)=O)C1

conformer  shape                                                                                                                                                                                                                                                   ΔE (eV)
1          C2-C3-S4-N5 58°; C3-S4-N5-H22 -103°; C9-C11-N12-N13 -64°; C11-N12-N13-H29 -154°; C11-C14-O15-C16 49°                                                                                                                                                    0.000
2          C2-C3-S4-N5 -180°; C3-S4-N5-H22 114°; C9-C11-N12-N13 76°; C11-N12-N13-H29 88°; C11-C14-O15-C16 177°; C2 on C3 axial; S4 on C3 equatorial; F10 on C9 axial; N12 on C11 axial; O15 on C14 axial; C17 on C14 equatorial                                    0.028
3          C2-C3-S4-N5 -59°; C3-S4-N5-H22 103°; C9-C11-N12-N13 141°; C11-N12-N13-H29 -94°; C11-C14-O15-C16 58°                                                                                                                                                     0.035
4          C2-C3-S4-N5 -57°; C3-S4-N5-H22 95°; C9-C11-N12-N13 125°; C11-N12-N13-H29 -81°; C11-C14-O15-C16 -52°; C2 on C3 axial; S4 on C3 equatorial; F10 on C9 axial; N12 on C11 axial; O15 on C14 axial; C17 on C14 equatorial; hydrogen bond N13-H···O19 2.20 Å  0.044
5          C2-C3-S4-N5 -53°; C3-S4-N5-H22 59°; C9-C11-N12-N13 72°; C11-N12-N13-H29 31°; C11-C14-O15-C16 -57°; C2 on C3 axial; S4 on C3 equatorial; F10 on C9 axial; N12 on C11 axial; O15 on C14 axial; C17 on C14 equatorial; hydrogen bond N12-H···O19 2.02 Å    0.054

N#CCO/C=C/Oc1ccccc1

conformer  shape                                                                     ΔE (eV)
1          C2-C3-O4-C5 67°; C3-O4-C5-C6 3°; C5-C6-O7-C8 136°; C6-O7-C8-C9 163°       0.000
2          C2-C3-O4-C5 67°; C3-O4-C5-C6 -113°; C5-C6-O7-C8 -140°; C6-O7-C8-C9 -157°  0.037
3          C2-C3-O4-C5 65°; C3-O4-C5-C6 -127°; C5-C6-O7-C8 -14°; C6-O7-C8-C9 -69°    0.103
4          C2-C3-O4-C5 72°; C3-O4-C5-C6 -3°; C5-C6-O7-C8 4°; C6-O7-C8-C9 86°         0.121
5          C2-C3-O4-C5 -72°; C3-O4-C5-C6 3°; C5-C6-O7-C8 -10°; C6-O7-C8-C9 107°      0.123

C=C(C)c1cccc(C(C)C)c1

conformer  shape                                 ΔE (eV)
1          C1-C2-C4-C5 151°; C7-C8-C9-C10 61°    0.000
2          C1-C2-C4-C5 -150°; C7-C8-C9-C10 121°  0.000
3          C1-C2-C4-C5 28°; C7-C8-C9-C10 -113°   0.000

OCCc1nnc(NCn2cncn2)o1

conformer  shape                                                                                                                       ΔE (eV)
1          H16-O1-C2-C3 -67°; O1-C2-C3-C4 63°; C2-C3-C4-N5 -9°; N6-C7-N8-C9 16°; C7-N8-C9-N10 70°; hydrogen bond O1-H···N5 2.19 Å      0.000
2          H16-O1-C2-C3 68°; O1-C2-C3-C4 -62°; C2-C3-C4-N5 7°; N6-C7-N8-C9 -152°; C7-N8-C9-N10 62°; hydrogen bond O1-H···N5 2.19 Å     0.116
3          H16-O1-C2-C3 -78°; O1-C2-C3-C4 67°; C2-C3-C4-N5 101°; N6-C7-N8-C9 -139°; C7-N8-C9-N10 62°; hydrogen bond O1-H···N14 2.08 Å  0.120
4          H16-O1-C2-C3 -62°; O1-C2-C3-C4 72°; C2-C3-C4-N5 117°; N6-C7-N8-C9 15°; C7-N8-C9-N10 72°                                     0.125
5          H16-O1-C2-C3 -156°; O1-C2-C3-C4 64°; C2-C3-C4-N5 88°; N6-C7-N8-C9 -150°; C7-N8-C9-N10 59°                                   0.142

C=CC/C(=N/O)c1ccc(F)cc1

conformer  shape                                                                      ΔE (eV)
1          C1-C2-C3-C4 116°; C2-C3-C4-N5 112°; C4-N5-O6-H19 -177°; C3-C4-C7-C8 -49°   0.000
2          C1-C2-C3-C4 123°; C2-C3-C4-N5 118°; C4-N5-O6-H19 -176°; C3-C4-C7-C8 137°   0.002
3          C1-C2-C3-C4 -119°; C2-C3-C4-N5 118°; C4-N5-O6-H19 -177°; C3-C4-C7-C8 -48°  0.012

C=CC/C(=N\O)c1ccc(F)cc1

conformer  shape                                                                     ΔE (eV)
1          C1-C2-C3-C4 125°; C2-C3-C4-N5 82°; C4-N5-O6-H19 179°; C3-C4-C7-C8 23°     0.000
2          C1-C2-C3-C4 -5°; C2-C3-C4-N5 88°; C4-N5-O6-H19 179°; C3-C4-C7-C8 -157°    0.004
3          C1-C2-C3-C4 -117°; C2-C3-C4-N5 89°; C4-N5-O6-H19 180°; C3-C4-C7-C8 15°    0.042
4          C1-C2-C3-C4 117°; C2-C3-C4-N5 -98°; C4-N5-O6-H19 180°; C3-C4-C7-C8 -178°  0.044